Calculated enthalpies of homolysis (isolated molecules, 298.15 K, some bonds left out, machine-learned potential, ±2 kJ/mol):

CC(CCc1ccccc1)OC(=O)CCCO

bond: radicals formed; enthalpy of homolysis (kJ/mol)
C-H: CC(CCc1cc[c]cc1)OC(=O)CCCO + [H]; 471.7
C-H: CC(CCc1c[c]ccc1)OC(=O)CCCO + [H]; 470.0
C-H: CC(CCc1[c]cccc1)OC(=O)CCCO + [H]; 469.7
O-H: CC(CCc1ccccc1)OC(=O)CCC[O] + [H]; 450.3
C-C: [CH2]CC(C)OC(=O)CCCO + [c]1ccccc1; 438.9
C-O: CC([O])CCc1ccccc1 + O=[C]CCCO; 431.5
C-H: [CH2]C(CCc1ccccc1)OC(=O)CCCO + [H]; 430.6
C-H: CC([CH]Cc1ccccc1)OC(=O)CCCO + [H]; 419.7
C-H: CC(CCc1ccccc1)OC(=O)C[CH]CO + [H]; 414.8
C-H: C[C](CCc1ccccc1)OC(=O)CCCO + [H]; 414.6
C-O: [CH2]CCC(=O)OC(C)CCc1ccccc1 + [OH]; 403.3
C-H: CC(CCc1ccccc1)OC(=O)[CH]CCO + [H]; 399.6
C-C: CC(CCc1ccccc1)O[C]=O + [CH2]CCO; 399.4
C-O: C[CH]CCc1ccccc1 + [O]C(=O)CCCO; 391.6
C-H: CC(CCc1ccccc1)OC(=O)CC[CH]O + [H]; 391.3
C-C: C[CH]OC(=O)CCCO + [CH2]Cc1ccccc1; 383.8
C-C: [CH3] + O=C(CCCO)O[CH]CCc1ccccc1; 380.0
C-C: [CH2]C(=O)OC(C)CCc1ccccc1 + [CH2]CO; 376.4
C-C: [CH2]CC(=O)OC(C)CCc1ccccc1 + [CH2]O; 371.8
C-H: CC(C[CH]c1ccccc1)OC(=O)CCCO + [H]; 371.6
C-C: [CH2]C(C)OC(=O)CCCO + [CH2]c1ccccc1; 336.2

CS(=O)(=O)C(O)C(=O)OCC#N

C-C: [CH2]OC(=O)C(O)S(C)(=O)=O + [C]#N; 477.4
C-H: [CH2]S(=O)(=O)C(O)C(=O)OCC#N + [H]; 438.9
C-O: CS(=O)(=O)C(O)[C]=O + N#CC[O]; 425.5
C-O: CS(=O)(=O)[CH]C(=O)OCC#N + [OH]; 392.3
C-H: CS(=O)(=O)C(O)C(=O)O[CH]C#N + [H]; 387.0
C-H: CS(=O)(=O)[C](O)C(=O)OCC#N + [H]; 365.4
C-C: CS(=O)(=O)[CH]O + N#CCO[C]=O; 355.6
C-O: CS(=O)(=O)C(O)C([O])=O + [CH2]C#N; 335.0
C-S: [CH3] + N#CCOC(=O)C(O)[S](=O)=O; 300.6
C-S: C[S](=O)=O + N#CCOC(=O)[CH]O; 218.0

CC(=O)CC=CC(O)[N+](=O)[O-]

C-H: CC(=O)CC=[C]C(O)[N+](=O)[O-] + [H]; 462.1
O-H: CC(=O)CC=CC([O])[N+](=O)[O-] + [H]; 460.5
C-H: CC(=O)C[C]=CC(O)[N+](=O)[O-] + [H]; 448.8
C-H: [CH2]C(=O)CC=CC(O)[N+](=O)[O-] + [H]; 406.1
C-C: [CH2]C(C)=O + [CH]=CC(O)[N+](=O)[O-]; 405.2
C-C: [CH]=CCC(C)=O + O=[N+]([O-])[CH]O; 377.8
C-C: [CH3] + O=[C]CC=CC(O)[N+](=O)[O-]; 357.4
C-H: CC(=O)[CH]C=CC(O)[N+](=O)[O-] + [H]; 347.9
C-O: CC(=O)CC=C[CH][N+](=O)[O-] + [OH]; 344.1
C-H: CC(=O)CC=C[C](O)[N+](=O)[O-] + [H]; 321.2
C-C: C[C]=O + [CH2]C=CC(O)[N+](=O)[O-]; 289.0
C-N: CC(=O)CC=C[CH]O + O=[N+][O-]; 178.6